Proton affinities (calculated, isolated molecules, 298.15 K, from a machine-learned potential, ±2 kJ/mol):

c1cnc2sncc2n1

{"ion_formed": "c1cnc2s[nH+]cc2n1", "atom": "N", "proton_affinity_kj_per_mol": 860.3}
{"ion_formed": "c1c[nH+]c2cnsc2n1", "atom": "N", "proton_affinity_kj_per_mol": 858.4}
{"ion_formed": "c1c[nH+]c2sncc2n1", "atom": "N", "proton_affinity_kj_per_mol": 854.3}

C1COC2CNCC2C1

{"ion_formed": "C1COC2C[NH2+]CC2C1", "atom": "N", "proton_affinity_kj_per_mol": 969.0}
{"ion_formed": "C1C[OH+]C2CNCC2C1", "atom": "O", "proton_affinity_kj_per_mol": 817.2}

NNc1cncnn1

{"ion_formed": "NNc1cncn[nH+]1", "atom": "N", "proton_affinity_kj_per_mol": 927.9}
{"ion_formed": "NNc1cnc[nH+]n1", "atom": "N", "proton_affinity_kj_per_mol": 920.6}
{"ion_formed": "NNc1c[nH+]cnn1", "atom": "N", "proton_affinity_kj_per_mol": 880.7}
{"ion_formed": "[NH3+]Nc1cncnn1", "atom": "N", "proton_affinity_kj_per_mol": 855.2}
{"ion_formed": "N[NH2+]c1cncnn1", "atom": "N", "proton_affinity_kj_per_mol": 813.4}

CC(=O)C=CN=[N+]=[N-]

{"ion_formed": "CC(=[OH+])C=CN=[N+]=[N-]", "atom": "O", "proton_affinity_kj_per_mol": 875.3}